Electron affinities of radicals (computed, isolated molecules, 298.15 K, ±2 kJ/mol)

{"radical": "O=C([N]C1CCCCCC1)c1ccnnn1", "anion": "O=C([N-]C1CCCCCC1)c1ccnnn1", "electron_affinity_kj_per_mol": 327.7}
{"radical": "[CH2]S(=O)(=O)c1cccnc1[N+](=O)[O-]", "anion": "[CH2-]S(=O)(=O)c1cccnc1[N+](=O)[O-]", "electron_affinity_kj_per_mol": 279.7}
{"radical": "[CH2]C(=O)CSCC#N", "anion": "[CH2-]C(=O)CSCC#N", "electron_affinity_kj_per_mol": 244.8}
{"radical": "CC(=O)[CH]SCC#N", "anion": "CC(=O)[CH-]SCC#N", "electron_affinity_kj_per_mol": 234.4}
{"radical": "CC(=O)CS[CH]C#N", "anion": "CC(=O)CS[CH-]C#N", "electron_affinity_kj_per_mol": 210.6}
{"radical": "[CH2]C(=O)NCC(=O)OO", "anion": "[CH2-]C(=O)NCC(=O)OO", "electron_affinity_kj_per_mol": 233.5}
{"radical": "CC(=O)[N]CC(=O)OO", "anion": "CC(=O)[N-]CC(=O)OO", "electron_affinity_kj_per_mol": 345.8}
{"radical": "CC(=O)N[CH]C(=O)OO", "anion": "CC(=O)N[CH-]C(=O)OO", "electron_affinity_kj_per_mol": 209.8}
{"radical": "CC(=O)NCC(=O)O[O]", "anion": "CC(=O)NCC(=O)O[O-]", "electron_affinity_kj_per_mol": 295.6}
{"radical": "[O]CC1OC1C(F)F", "anion": "[O-]CC1OC1C(F)F", "electron_affinity_kj_per_mol": 246.1}
{"radical": "[CH2]C(=O)OC(O)CC=O", "anion": "[CH2-]C(=O)OC(O)CC=O", "electron_affinity_kj_per_mol": 235.2}
{"radical": "CC(=O)OC(O)[CH]C=O", "anion": "CC(=O)OC(O)[CH-]C=O", "electron_affinity_kj_per_mol": 266.3}
{"radical": "[CH2]C(=O)OCC(C)C(F)(F)F", "anion": "[CH2-]C(=O)OCC(C)C(F)(F)F", "electron_affinity_kj_per_mol": 203.5}
{"radical": "C=CC1CCCCC1C[NH]", "anion": "C=CC1CCCCC1C[NH-]", "electron_affinity_kj_per_mol": 80.2}
{"radical": "COC(=O)[CH]C(=O)CC(O)CN", "anion": "COC(=O)[CH-]C(=O)CC(O)CN", "electron_affinity_kj_per_mol": 316.2}
{"radical": "COC(=O)CC(=O)[CH]C(O)CN", "anion": "COC(=O)CC(=O)[CH-]C(O)CN", "electron_affinity_kj_per_mol": 246.2}
{"radical": "COC(=O)CC(=O)CC([O])CN", "anion": "COC(=O)CC(=O)CC([O-])CN", "electron_affinity_kj_per_mol": 276.2}
{"radical": "COC(=O)[C]1C2CCCC12", "anion": "COC(=O)[C-]1C2CCCC12", "electron_affinity_kj_per_mol": 165.2}